Calculated electron affinities of radicals (isolated molecules, 298.15 K, machine-learned potential, ±2 kJ/mol)

radical: anion; electron affinity (kJ/mol)
- O=C1OC(CO)C[C]1O: O=C1OC(CO)C[C-]1O; 139.6
- O=C1OC(Cc2ccccc2)C[C]1F: O=C1OC(Cc2ccccc2)C[C-]1F; 170.6
- O=C1OC(Cc2ccccc2)C[C]1S: O=C1OC(Cc2ccccc2)C[C-]1S; 180.2
- O=C1OC(CO)C[C]1F: O=C1OC(CO)C[C-]1F; 182.6
- O=C1OC(CO)C[C]1Cc1ccccc1: O=C1OC(CO)C[C-]1Cc1ccccc1; 192.2
- O=C1OC(CO)C[C]1S: O=C1OC(CO)C[C-]1S; 192.3
- O=C1OC(Cc2ccccc2)C[C]1Cl: O=C1OC(Cc2ccccc2)C[C-]1Cl; 192.5
- O=C1OC(Cc2ccccc2)C[C]1Br: O=C1OC(Cc2ccccc2)C[C-]1Br; 200.5
- O=C1OC(CO)C[C]1c1ccccc1: O=C1OC(CO)C[C-]1c1ccccc1; 209.6
- O=C1OC(CO)C[C]1Br: O=C1OC(CO)C[C-]1Br; 214.4
- [O]CC1CC(Cc2ccccc2)C(=O)O1: O=C1OC(C[O-])CC1Cc1ccccc1; 249.5
- [O]CC1CC(Br)C(=O)O1: O=C1OC(C[O-])CC1Br; 256.4
- [O]CC1CC(c2ccccc2)C(=O)O1: O=C1OC(C[O-])CC1c1ccccc1; 256.5
- O=C1OC(Cc2ccccc2)C[C]1C(F)(F)F: O=C1OC(Cc2ccccc2)C[C-]1C(F)(F)F; 258.9
- [O]CC1CC(O)C(=O)O1: O=C1OC(C[O-])CC1O; 260.4
- O=C1OC(Cc2ccccc2)CC1[S]: O=C1OC(Cc2ccccc2)CC1[S-]; 268.4
- [O]C1CC(CO)OC1=O: O=C1OC(CO)CC1[O-]; 271.8
- O=C1OC(CO)CC1[S]: O=C1OC(CO)CC1[S-]; 272.5
- [O]CC1CC(F)C(=O)O1: O=C1OC(C[O-])CC1F; 273.8
- [O]CC1CC([N+](=O)[O-])C(=O)O1: O=C1OC(C[O-])CC1[N+](=O)[O-]; 298.3